Isomers of C13H18N2O2S, computed (isolated molecules, 298.15 K, ±1.2 kJ/mol)

| isomer | enthalpy above the lowest of these (kJ/mol) |
| --- | --- |
| CC(=O)c1snnc1[C@@H](O)[C@@H]1CCC[C@@H]2CC[C@@H]21 | 0.0 |
| CC(=O)c1snnc1[C@@H](O)[C@@H]1CCC[C@H]2CC[C@H]21 | 1.8 |
| CC(=O)c1snnc1[C@@H](O)[C@@H]1CCC[C@@H]2CC[C@H]21 | 14.8 |
| CC(=O)c1snnc1[C@@H](O)[C@@H]1CCC[C@H]2CC[C@@H]21 | 28.0 |